# Calculated enthalpies of homolysis (isolated molecules, 298.15 K, some bonds left out, ±2 kJ/mol)

## COC(=O)CNCC=O

bond	radicals formed	enthalpy of homolysis (kJ/mol)
C-O	methoxy radical, C[O] + O=[C]CNCC=O	417
C-H	[CH2]OC(=O)CNCC=O + hydrogen atom, [H]	417
N-H	COC(=O)C[N]CC=O + hydrogen atom, [H]	410
C-H	COC(=O)CNC[C]=O + hydrogen atom, [H]	373
C-C	CO[C]=O + [CH2]NCC=O	358
C-H	COC(=O)[CH]NCC=O + hydrogen atom, [H]	338
C-N	[CH2]C(=O)OC + [NH]CC=O	330
C-H	COC(=O)CN[CH]C=O + hydrogen atom, [H]	318
C-C	[CH2]NCC(=O)OC + formyl radical, [CH]=O	318
C-N	COC(=O)C[NH] + [CH2]C=O	317

## COC(=O)CNCCO

bond	radicals formed	enthalpy of homolysis (kJ/mol)
O-H	COC(=O)CNCC[O] + hydrogen atom, [H]	456
C-O	methoxy radical, C[O] + O=[C]CNCCO	420
C-H	[CH2]OC(=O)CNCCO + hydrogen atom, [H]	418
N-H	COC(=O)C[N]CCO + hydrogen atom, [H]	412
C-O	[CH2]CNCC(=O)OC + hydroxyl radical, [OH]	405
C-H	COC(=O)CNC[CH]O + hydrogen atom, [H]	393
C-H	COC(=O)CN[CH]CO + hydrogen atom, [H]	391
C-C	CO[C]=O + [CH2]NCCO	363
C-N	COC(=O)C[NH] + [CH2]CO	359
C-C	[CH2]NCC(=O)OC + [CH2]O	343
C-H	COC(=O)[CH]NCCO + hydrogen atom, [H]	341
C-N	[CH2]C(=O)OC + [NH]CCO	334

## COC(=O)CNCCl

bond	radicals formed	enthalpy of homolysis (kJ/mol)
C-O	methoxy radical, C[O] + O=[C]CNCCl	425
N-H	COC(=O)C[N]CCl + hydrogen atom, [H]	423
C-H	[CH2]OC(=O)CNCCl + hydrogen atom, [H]	418
C-H	COC(=O)CN[CH]Cl + hydrogen atom, [H]	401
C-O	methyl radical, [CH3] + [O]C(=O)CNCCl	377
C-C	CO[C]=O + [CH2]NCCl	366
C-N	COC(=O)C[NH] + [CH2]Cl	361
C-H	COC(=O)[CH]NCCl + hydrogen atom, [H]	348
C-N	[CH2]C(=O)OC + [NH]CCl	347
C-Cl	[CH2]NCC(=O)OC + chlorine atom, [Cl]	342

## COC(=O)CNCF

bond	radicals formed	enthalpy of homolysis (kJ/mol)
C-F	[CH2]NCC(=O)OC + fluorine atom, [F]	467
N-H	COC(=O)C[N]CF + hydrogen atom, [H]	426
C-O	methoxy radical, C[O] + O=[C]CNCF	420
C-H	[CH2]OC(=O)CNCF + hydrogen atom, [H]	416
C-H	COC(=O)CN[CH]F + hydrogen atom, [H]	411
C-N	COC(=O)C[NH] + [CH2]F	382
C-C	CO[C]=O + [CH2]NCF	364
C-H	COC(=O)[CH]NCF + hydrogen atom, [H]	344
C-N	[CH2]C(=O)OC + [NH]CF	340